Bond strengths of NNc1nc[nH]n1, computed (gas phase, 298.15 K, ±0.019 eV)

| bond | radicals formed | bond dissociation enthalpy (eV) |
| --- | --- | --- |
| N-N | [NH2] + [NH]c1nc[nH]n1 | 2.549 |
| C-N | [NH]N + [c]1nc[nH]n1 | 4.068 |
| N-H | [NH]Nc1nc[nH]n1 + [H] | 3.553 |
| N-H | N[N]c1nc[nH]n1 + [H] | 3.336 |
| C-H | NNc1n[c][nH]n1 + [H] | 5.118 |
| N-H | NNC1=N[N]C=N1 + [H] | 3.988 |